Isomers of C8H15NO2 (calculated, isolated molecules, 298.15 K, machine-learned potential, ±0.9 kJ/mol)

isomer: relative enthalpy (kJ/mol)
- O/N=C\[C@H]1CCCCOCC1: 0.0
- O/N=C/[C@H]1CCCCOCC1: 2.5